Enthalpies of isomers, computed (gas phase, 298.15 K, ±0.2 kcal/mol)

C5H10BrNO2S:

isomer: relative enthalpy (kcal/mol)
- C[S@](=O)CC[C@H](Br)C(N)=O: 0.6
- C[S@](=O)CC[C@@H](Br)C(N)=O: 0.0

C10H13NO:

- OC/N=C\CCc1ccccc1: 2.1
- OC/N=C/CCc1ccccc1: 0.0

C21H30N2Si:

- C[C@H](c1cn[nH]c1)c1cc2c(cc1[Si](C)(C)C)[C@H]1CC[C@H]1CCC2: 1.1
- C[C@H](c1cn[nH]c1)c1cc2c(cc1[Si](C)(C)C)[C@@H]1CC[C@@H]1CCC2: 1.0
- C[C@H](c1cn[nH]c1)c1cc2c(cc1[Si](C)(C)C)[C@H]1CC[C@@H]1CCC2: 0.1
- C[C@H](c1cn[nH]c1)c1cc2c(cc1[Si](C)(C)C)[C@@H]1CC[C@H]1CCC2: 0.0